A distorted molecule: computed positions (Å) and forces (eV/Å, ±0.009); atoms in the order of the SMILES, hydrogens last

## C=C/C=C/C=N\N

Energy above the relaxed shape: 0.192 eV

C1: at (-2.612, -1.943, 0.341); force (1.804, 1.687, -0.201)
C2: at (-1.749, -1.023, -0.202); force (-1.037, -1.653, 0.587)
C3: at (-0.624, -0.544, 0.531); force (1.496, 1.476, -0.678)
C4: at (0.281, 0.341, -0.021); force (-0.546, -0.854, 1.240)
C5: at (1.401, 0.868, 0.761); force (-1.237, -0.788, -0.471)
N6: at (2.346, 1.586, 0.326); force (1.253, 1.299, -0.963)
N7: at (2.344, 1.981, -1.045); force (-0.827, -0.051, 1.982)
H8: at (-2.491, -2.282, 1.366); force (-0.091, 0.022, -0.230)
H9: at (-3.399, -2.282, -0.257); force (-1.140, -0.667, -0.505)
H10: at (-1.848, -0.718, -1.244); force (-0.113, 0.020, 0.288)
H11: at (-0.466, -0.887, 1.550); force (-0.111, 0.046, -0.074)
H12: at (0.151, 0.680, -1.036); force (-0.121, 0.030, -0.091)
H13: at (1.431, 0.638, 1.818); force (0.044, -0.048, 0.076)
H14: at (3.264, 2.285, -1.241); force (0.816, 0.210, -0.238)
H15: at (2.082, 1.232, -1.637); force (-0.191, -0.733, -0.722)